**Bond lengths and angles, calculated (gas phase, atoms numbered as in the SMILES, hydrogens last)**

**O=P(O)(O)O[C@H]1CCC[C@@H](F)C1**

bond	length (Å)
O1=P2	1.458
P2-O3	1.568
P2-O4	1.577
P2-O5	1.583
O5-C6	1.445
C6-C7	1.517
C7-C8	1.525
C8-C9	1.525
C9-C10	1.513
C10-F11	1.418
C10-C12	1.515
C12-C6	1.525

angle	value (degrees)
O1-P2-O3	117.7
O1-P2-O4	114.6
O1-P2-O5	114.0
O3-P2-O4	100.6
O3-P2-O5	103.9
O4-P2-O5	104.3
P2-O5-C6	120.2
O5-C6-C7	105.9
O5-C6-C12	111.7
C7-C6-C12	111.5
C6-C7-C8	111.2
C7-C8-C9	110.8
C8-C9-C10	112.1
C9-C10-F11	108.1

**O=P(O)(O)OC1CCCCC1**

bond	length (Å)
O1=P2	1.458
P2-O3	1.579
P2-O4	1.584
P2-O5	1.563
O5-C6	1.453
C6-C7	1.514
C7-C8	1.527
C8-C9	1.525
C9-C10	1.525
C10-C11	1.527
C11-C6	1.514

angle	value (degrees)
O1-P2-O3	115.0
O1-P2-O4	114.5
O1-P2-O5	117.6
O3-P2-O4	103.4
O3-P2-O5	102.0
O4-P2-O5	102.4
P2-O5-C6	118.7
O5-C6-C7	107.9
O5-C6-C11	108.9
C7-C6-C11	112.0
C6-C7-C8	110.3
C7-C8-C9	111.2
C8-C9-C10	110.9
C9-C10-C11	111.1

**O=[N+]([O-])[C@H]1CCC[C@@H](C(F)(F)F)C1**

bond	length (Å)
O1=N2	1.221
N2-O3	1.221
N2-C4	1.502
C4-C5	1.520
C5-C6	1.525
C6-C7	1.524
C7-C8	1.527
C8-C9	1.510
C9-F10	1.339
C9-F11	1.338
C9-F12	1.339
C8-C13	1.528
C13-C4	1.520

angle	value (degrees)
O1-N2-O3	125.3
O1-N2-C4	117.2
O3-N2-C4	117.6
N2-C4-C5	109.2
N2-C4-C13	108.9
C5-C4-C13	112.0
C4-C5-C6	109.5
C5-C6-C7	111.3
C6-C7-C8	110.4
C7-C8-C9	111.2
C7-C8-C13	111.2
C9-C8-C13	110.3
C8-C9-F10	111.6
C8-C9-F11	111.5

**O=[N+]([O-])[C@H]1CCC[C@H](C2CC2)C1**

bond	length (Å)
O1=N2	1.222
N2-O3	1.222
N2-C4	1.503
C4-C5	1.520
C5-C6	1.526
C6-C7	1.526
C7-C8	1.531
C8-C9	1.510
C9-C10	1.501
C10-C11	1.506
C8-C12	1.532
C12-C4	1.521
C11-C9	1.501

angle	value (degrees)
O1-N2-O3	125.0
O1-N2-C4	117.6
O3-N2-C4	117.4
N2-C4-C5	109.2
N2-C4-C12	109.1
C5-C4-C12	111.8
C4-C5-C6	109.6
C5-C6-C7	111.0
C6-C7-C8	112.1
C7-C8-C9	112.2
C7-C8-C12	110.2
C9-C8-C12	112.1
C8-C9-C10	118.8
C8-C9-C11	118.7

**O=[N+]([O-])[C@H]1CCC[C@H](CO)C1**

bond	length (Å)
O1=N2	1.221
N2-O3	1.220
N2-C4	1.523
C4-C5	1.522
C5-C6	1.524
C6-C7	1.524
C7-C8	1.525
C8-C9	1.520
C9-O10	1.418
C8-C11	1.528
C11-C4	1.518

angle	value (degrees)
O1-N2-O3	124.6
O1-N2-C4	118.5
O3-N2-C4	116.9
N2-C4-C5	109.4
N2-C4-C11	110.8
C5-C4-C11	112.4
C4-C5-C6	111.4
C5-C6-C7	111.0
C6-C7-C8	111.1
C7-C8-C9	112.0
C7-C8-C11	110.7
C9-C8-C11	109.6
C8-C9-O10	113.1
C8-C11-C4	112.9

**O=[N+]([O-])[C@H]1CCC[C@@H](CO)C1**

bond	length (Å)
O1=N2	1.222
N2-O3	1.222
N2-C4	1.502
C4-C5	1.520
C5-C6	1.525
C6-C7	1.525
C7-C8	1.526
C8-C9	1.514
C9-O10	1.420
C8-C11	1.527
C11-C4	1.520

angle	value (degrees)
O1-N2-O3	125.0
O1-N2-C4	117.7
O3-N2-C4	117.3
N2-C4-C5	109.0
N2-C4-C11	109.2
C5-C4-C11	111.9
C4-C5-C6	109.6
C5-C6-C7	111.1
C6-C7-C8	111.3
C7-C8-C9	110.7
C7-C8-C11	110.5
C9-C8-C11	110.7
C8-C9-O10	108.3
C8-C11-C4	110.2